Relaxed molecules, calculated positions (Å). Atoms in no particular order

atom,x (Å),y (Å),z (Å)
H1,2.669,1.365,0.103
H2,-0.866,-2.144,-1.603
H3,-2.034,-1.737,0.592
O4,1.763,-0.172,1.164
C5,-1.371,-1.201,-1.391
O6,-3.775,-1.122,-1.397
C7,2.692,0.919,1.095
C8,2.357,1.948,2.151
H9,-0.802,-0.411,-1.879
O10,-0.151,-1.042,0.698
O11,0.283,1.054,-0.029
Cl12,3.597,3.223,2.115
H13,3.666,0.476,1.284
H14,1.398,2.413,1.953
H15,-3.604,-1.467,-3.639
O16,-2.690,-1.454,-3.330
C17,-2.741,-1.248,-2.001
H18,-1.897,0.007,0.318
H19,2.365,1.505,3.142
C20,0.597,0.046,0.552
C21,-1.456,-0.961,0.102

Bonds of each atom but hydrogen, with their lengths:
O4: C7 1.435, C20 1.335
C5: H2 1.091, H9 1.089, C17 1.500, C21 1.515
O6: C17 1.204
C7: H1 1.088, O4 1.435, C8 1.512, H13 1.087
C8: C7 1.512, Cl12 1.779, H14 1.084, H19 1.086
O10: C20 1.328, C21 1.437
O11: C20 1.205
Cl12: C8 1.779
O16: H15 0.965, C17 1.346
C17: C5 1.500, O6 1.204, O16 1.346
C20: O4 1.335, O10 1.328, O11 1.205
C21: H3 1.085, C5 1.515, O10 1.437, H18 1.085

Double bonds: O6=C17, O11=C20

SMILES: O=C(O)CCOC(=O)OCCCl

Atoms in the order of the SMILES: O6, C17, O16, C5, C21, O10, C20, O11, O4, C7, C8, Cl12

---

atom,x (Å),y (Å),z (Å)
H1,-0.069,-3.939,-1.761
O2,0.145,0.854,-1.450
H3,-1.791,2.050,0.506
C4,-0.814,1.588,0.628
C5,-0.984,-4.056,-1.197
H6,-0.791,1.039,1.567
H7,2.011,4.229,1.329
C8,-0.578,0.625,-0.517
H9,3.337,3.053,1.114
H10,0.319,-1.715,-0.547
C11,-1.511,-2.915,-0.440
O12,1.660,1.105,1.218
H13,2.414,3.654,-0.283
C14,-0.768,-1.646,-0.466
O15,-0.834,-3.992,0.214
C16,2.360,3.368,0.766
H17,-2.573,-2.843,-0.248
H18,-1.680,-4.803,-1.556
N19,-1.377,-0.531,-0.403
O20,0.133,2.637,0.620
C21,1.393,2.235,0.904

Bonds of each atom but hydrogen, with their lengths:
O2: C8 1.202
C4: H3 1.088, H6 1.088, C8 1.515, O20 1.413
C5: H1 1.081, C11 1.467, O15 1.420, H18 1.082
C8: O2 1.202, C4 1.515, N19 1.410
C11: C5 1.467, C14 1.471, O15 1.430, H17 1.082
O12: C21 1.203
C14: H10 1.092, C11 1.471, N19 1.272
O15: C5 1.420, C11 1.430
C16: H7 1.086, H9 1.084, H13 1.089, C21 1.496
N19: C8 1.410, C14 1.272
O20: C4 1.413, C21 1.353
C21: O12 1.203, C16 1.496, O20 1.353

Double bonds: O2=C8, O12=C21, C14=N19

SMILES: CC(=O)OCC(=O)/N=C/[C@H]1CO1

Atoms in the order of the SMILES: C16, C21, O12, O20, C4, C8, O2, N19, C14, C11, C5, O15